Effects of one substituent, calculated (gas phase, 298.15 K, ±2 kJ/mol)

Bond dissociation enthalpy:

substituent,molecule,product,bond dissociation enthalpy (kJ/mol)
vinyl,C=CN1CC(Br)CC1=O,C=CN1C[C](Br)CC1=O + [H],405
H,O=C1CC(Br)CN1,O=C1C[C](Br)CN1 + [H],405
dimethylamino,CN(C)N1CC(Br)CC1=O,CN(C)N1C[C](Br)CC1=O + [H],406
mercapto,O=C1CC(Br)CN1S,O=C1C[C](Br)CN1S + [H],406
phenyl,O=C1CC(Br)CN1c1ccccc1,O=C1C[C](Br)CN1c1ccccc1 + [H],406
cyano,N#CN1CC(Br)CC1=O,N#CN1C[C](Br)CC1=O + [H],406
benzyl,O=C1CC(Br)CN1Cc1ccccc1,O=C1C[C](Br)CN1Cc1ccccc1 + [H],406
trifluoromethyl,O=C1CC(Br)CN1C(F)(F)F,O=C1C[C](Br)CN1C(F)(F)F + [H],407
methoxycarbonyl,COC(=O)N1CC(Br)CC1=O,COC(=O)N1C[C](Br)CC1=O + [H],407
methoxy,CON1CC(Br)CC1=O,CON1C[C](Br)CC1=O + [H],407
cyclopropyl,O=C1CC(Br)CN1C1CC1,O=C1C[C](Br)CN1C1CC1 + [H],408
acetamido,CC(=O)NN1CC(Br)CC1=O,CC(=O)NN1C[C](Br)CC1=O + [H],409

substituent,molecule,product,bond dissociation enthalpy (kJ/mol)
aminomethyl,CC(=O)CC(N)C(=O)NCCN,CC(=O)C[CH]N + NCCN[C]=O,343
H,CNC(=O)C(N)CC(C)=O,CN[C]=O + CC(=O)C[CH]N,350
methoxymethyl,COCCNC(=O)C(N)CC(C)=O,COCCN[C]=O + CC(=O)C[CH]N,352
ethyl,CCCNC(=O)C(N)CC(C)=O,CCCN[C]=O + CC(=O)C[CH]N,352
carboxy,CC(=O)CC(N)C(=O)NCC(=O)O,CC(=O)C[CH]N + O=[C]NCC(=O)O,352
chloromethyl,CC(=O)CC(N)C(=O)NCCCl,CC(=O)C[CH]N + O=[C]NCCCl,352
fluoromethyl,CC(=O)CC(N)C(=O)NCCF,CC(=O)C[CH]N + O=[C]NCCF,352
carbamoyl,CC(=O)CC(N)C(=O)NCC(N)=O,CC(=O)C[CH]N + NC(=O)CN[C]=O,357

Deprotonation enthalpy:

substituent,molecule,product,deprotonation enthalpy (kJ/mol)
nitro,CCCOC(=O)NC[N+](=O)[O-],CCCOC(=O)N[CH-][N+](=O)[O-],1452
formyl,CCCOC(=O)NCC=O,CCCOC(=O)N[CH-]C=O,1472
acetyl,CCCOC(=O)NCC(C)=O,CCCOC(=O)N[CH-]C(C)=O,1483
carboxy,CCCOC(=O)NCC(=O)O,CCCOC(=O)N[CH-]C(=O)O,1499
methylsulfonyl,CCCOC(=O)NCS(C)(=O)=O,CCCOC(=O)N[CH-]S(C)(=O)=O,1511
methoxycarbonyl,CCCOC(=O)NCC(=O)OC,CCCOC(=O)N[CH-]C(=O)OC,1514
cyano,CCCOC(=O)NCC#N,CCCOC(=O)N[CH-]C#N,1515
carbamoyl,CCCOC(=O)NCC(N)=O,CCCOC(=O)N[CH-]C(N)=O,1528